Enthalpies of homolysis, computed (isolated molecules, 298.15 K, from a machine-learned potential, ±0.4 kcal/mol)

COC(=O)C(N)Cl:

| bond | radicals formed | enthalpy of homolysis (kcal/mol) |
| --- | --- | --- |
| C-O | methyl radical, [CH3] + NC(Cl)C([O])=O | 91.0 |
| C-O | methoxy radical, C[O] + NC(Cl)[C]=O | 101.8 |
| C-C | CO[C]=O + N[CH]Cl | 87.1 |
| C-N | COC(=O)[CH]Cl + amino radical, [NH2] | 83.7 |
| C-Cl | COC(=O)[CH]N + chlorine atom, [Cl] | 66.9 |
| C-H | [CH2]OC(=O)C(N)Cl + hydrogen atom, [H] | 100.1 |
| C-H | COC(=O)[C](N)Cl + hydrogen atom, [H] | 84.7 |
| N-H | COC(=O)C([NH])Cl + hydrogen atom, [H] | 106.3 |

N=CC=CC(=O)O:

| bond | radicals formed | enthalpy of homolysis (kcal/mol) |
| --- | --- | --- |
| C-C | [CH]=N + [CH]=CC(=O)O | 103.7 |
| C-C | [CH]=CC=N + O=[C]O | 104.3 |
| C-O | N=CC=C[C]=O + hydroxyl radical, [OH] | 108.9 |
| N-H | [N]=CC=CC(=O)O + hydrogen atom, [H] | 91.6 |
| C-H | N=[C]C=CC(=O)O + hydrogen atom, [H] | 97.4 |
| C-H | N=C[C]=CC(=O)O + hydrogen atom, [H] | 108.6 |
| C-H | N=CC=[C]C(=O)O + hydrogen atom, [H] | 113.1 |
| O-H | N=CC=CC([O])=O + hydrogen atom, [H] | 110.2 |

CP(C)C=CC=CCl:

| bond | radicals formed | enthalpy of homolysis (kcal/mol) |
| --- | --- | --- |
| C-P | methyl radical, [CH3] + C[P]C=CC=CCl | 67.6 |
| C-P | C[P]C + [CH]=CC=CCl | 85.8 |
| C-C | [CH]=CP(C)C + [CH]=CCl | 116.2 |
| C-Cl | [CH]=CC=CP(C)C + chlorine atom, [Cl] | 95.8 |
| C-H | [CH2]P(C)C=CC=CCl + hydrogen atom, [H] | 97.8 |
| C-H | CP(C)[C]=CC=CCl + hydrogen atom, [H] | 102.4 |
| C-H | CP(C)C=[C]C=CCl + hydrogen atom, [H] | 98.3 |
| C-H | CP(C)C=C[C]=CCl + hydrogen atom, [H] | 102.0 |
| C-H | CP(C)C=CC=[C]Cl + hydrogen atom, [H] | 109.5 |